# Conformers, calculated (gas phase, atoms numbered as in the SMILES, hydrogens last, machine-learned potential, ±0.1 kcal/mol)

## c1ccc(Cc2ncccn2)cc1

conformer	shape	ΔE (kcal/mol)
1	C3-C4-C5-C6 88°; C4-C5-C6-N7 89°	0.00
2	C3-C4-C5-C6 93°; C4-C5-C6-N7 -93°	0.01
3	C3-C4-C5-C6 -81°; C4-C5-C6-N7 -86°	0.03

## c1ccc(Oc2nccc(-c3ccco3)n2)cc1

conformer	shape	ΔE (kcal/mol)
1	C3-C4-O5-C6 80°; C4-O5-C6-N7 -177°; C9-C10-C11-C12 -179°	0.00
2	C3-C4-O5-C6 -72°; C4-O5-C6-N7 177°; C9-C10-C11-C12 179°	0.04
3	C3-C4-O5-C6 90°; C4-O5-C6-N7 0°; C9-C10-C11-C12 -180°	0.37
4	C3-C4-O5-C6 75°; C4-O5-C6-N7 5°; C9-C10-C11-C12 180°	0.40

## c1ccc(Oc2ncccn2)cc1

conformer	shape	ΔE (kcal/mol)
1	C3-C4-O5-C6 75°; C4-O5-C6-N7 -175°	0.00
2	C3-C4-O5-C6 0°; C4-O5-C6-N7 180°	2.35

## c1cnc(C2CCC2)nc1

conformer	shape	ΔE (kcal/mol)
1	N3-C4-C5-C6 128°	0.00
2	N3-C4-C5-C6 -143°	0.97
3	N3-C4-C5-C6 -41°	1.92

## c1coc(-c2nccc(C3CCC3)n2)c1

conformer	shape	ΔE (kcal/mol)
1	O3-C4-C5-N6 -179°; C8-C9-C10-C11 127°	0.00
2	O3-C4-C5-N6 0°; C8-C9-C10-C11 -129°	0.25
3	O3-C4-C5-N6 180°; C8-C9-C10-C11 130°	1.14
4	O3-C4-C5-N6 -1°; C8-C9-C10-C11 -38°	1.25
5	O3-C4-C5-N6 0°; C8-C9-C10-C11 -52°	1.40

## C=CCc1cnc[nH]1

conformer	shape	ΔE (kcal/mol)
1	C1-C2-C3-C4 117°; C2-C3-C4-C5 127°	0.00
2	C1-C2-C3-C4 -8°; C2-C3-C4-C5 112°	0.48
3	C1-C2-C3-C4 -122°; C2-C3-C4-C5 109°	1.83